**Geometry, computed (gas phase, Å, at the energy minimum)**

C[Si](C)(C)c1cccc(C#N)c1, C10H13NSi

Rotational constants (GHz): 1.412, 0.481, 0.404

25
C10H13NSi
H -1.8580 -1.5026 1.6510
H 4.0856 -1.0213 -1.0779
C 2.4469 -1.2754 0.2852
H -2.1442 0.4494 -2.1505
C -2.4524 -0.0448 -1.2280
H -2.4101 -1.1212 -1.3975
H -3.4916 0.2267 -1.0365
H -2.9185 -0.1445 2.0122
C 1.0549 0.4816 -1.3321
H 0.5274 1.1731 -1.9783
C -1.4193 2.3023 0.4319
H 2.8357 0.5555 -2.5298
H -0.7675 2.6169 1.2475
H 0.6817 -1.3583 1.4855
Si -1.3589 0.4511 0.2012
N 3.7381 -2.9214 1.8179
C 1.1310 -0.9266 0.6012
H -1.2625 -0.1447 2.6097
C 2.3631 0.1376 -1.6524
C 3.0681 -0.7440 -0.8445
H -2.4330 2.6333 0.6626
C 0.4103 -0.0412 -0.2016
C -1.8925 -0.4181 1.7623
C 3.1630 -2.1863 1.1319
H -1.0974 2.8231 -0.4711

Nc1cccc2cc(Br)[nH]c12, C8H7BrN2

Rotational constants (GHz): 2.108, 0.410, 0.344

18
C8H7BrN2
H -1.3661 -1.6295 1.4649
H -3.0813 0.9438 -0.7941
C -0.2351 -0.3108 0.2394
C 0.7794 1.7751 -1.2188
H 2.8002 -1.3969 1.0740
C 1.1576 -0.1502 0.1414
H -1.2791 2.2738 -1.6250
C 1.7544 -1.1966 0.9247
Br 0.7611 -3.3899 2.5812
C -0.6113 1.5884 -1.1191
H 1.1493 2.6088 -1.7983
C 0.7213 -1.9119 1.4506
N -2.5281 0.3249 -0.2217
C -1.1471 0.5359 -0.3955
C 1.6739 0.9159 -0.6110
N -0.4892 -1.4174 1.0250
H -2.7998 -0.6290 -0.4137
H 2.7398 1.0655 -0.7041

CS(=O)(=O)c1cc(S(N)(=O)=O)ncc1Cl, C6H7ClN2O4S2

Rotational constants (GHz): 0.809, 0.274, 0.224

22
C6H7ClN2O4S2
C -0.3103 -0.9342 -0.0765
H 3.1054 3.4380 -0.4136
H 0.0064 0.3090 1.6544
S 1.2655 2.7060 0.6118
H -2.7789 -2.4797 -0.6541
O 0.6232 3.7747 -0.0738
C -0.1191 -1.0182 -1.4518
Cl -0.6246 -2.3616 -2.3956
H -3.1640 -1.2708 0.6244
N 2.8573 2.7452 0.2749
H 3.4281 2.7412 1.1057
O 1.1252 2.5040 2.0163
S -1.0394 -2.2294 0.9176
C 0.7351 1.1970 -0.1708
O -0.9916 -1.7652 2.2693
C 0.5096 0.0422 -2.1105
C 0.1294 0.2085 0.5863
O -0.4304 -3.4675 0.5495
N 0.9298 1.1324 -1.4846
C -2.7251 -2.2395 0.4034
H -3.2008 -3.0183 0.9963
H 0.6693 -0.0138 -3.1787

C#CC/C=C/[C@@H](O)C(F)F, C7H8F2O

Rotational constants (GHz): 2.409, 0.651, 0.529

18
C7H8F2O
C -0.0699 -0.1140 -0.2767
H 1.3000 -3.0126 -0.1997
H 1.5757 2.5369 0.5342
C -1.4296 3.2308 -0.3001
C 1.0169 0.6514 -0.2774
H -0.3592 -1.7709 1.9138
F -2.0781 -1.7978 0.8955
H -1.0572 0.3299 -0.3013
C -0.0243 -1.6074 -0.2419
H -0.5412 -2.0109 -1.1208
O 1.3118 -2.0530 -0.1865
H 1.9933 0.1855 -0.2598
C -0.3231 2.7539 -0.3096
H 1.5458 2.4895 -1.2075
C -0.7682 -2.1324 0.9719
C 1.0081 2.1552 -0.3172
H -2.3999 3.6608 -0.2905
F -0.7010 -3.4949 0.9737

C#CC/C=C\[C@@H](O)C(F)F, C7H8F2O

Rotational constants (GHz): 2.518, 0.639, 0.568

18
C7H8F2O
H -1.5081 -0.5658 -1.6405
H 2.1383 -0.4121 2.5868
C -0.0874 -1.3892 1.8696
H -1.3741 1.8280 -0.5812
F 0.7755 -2.3223 2.3640
H 0.1229 1.8085 -4.7203
C -0.7389 0.9730 -0.3866
O 1.5569 0.2897 2.2834
C 0.7154 -0.2432 1.2806
F -0.8121 -1.9943 0.8974
H 1.2984 -0.6596 0.4536
C -0.5860 0.0095 -1.5310
H 0.2015 -0.7163 -1.3348
C -0.3091 0.7044 -2.7890
C -0.1806 0.8617 0.8181
C -0.0811 1.2954 -3.8138
H -0.3774 1.6162 1.5693
H -0.7539 -1.0835 2.6743

CC(=O)c1cc2ccc(Br)cc2o1, C10H7BrO2

Rotational constants (GHz): 2.053, 0.233, 0.210

20
C10H7BrO2
C 1.1831 0.7450 2.4816
H -1.6619 0.1302 2.0564
C -0.9045 -0.7633 -2.8319
Br -0.7418 -1.1190 -4.6786
C -0.9682 0.0860 1.2358
C 0.2278 -0.4029 -2.1221
O 0.6580 0.8810 3.5678
C 0.0271 -0.1553 -0.7722
C 0.3602 0.3506 1.3235
C -1.2146 -0.2508 -0.1357
O 0.9935 0.2103 0.1089
H 2.7990 1.7279 1.4877
H 3.1245 1.2445 3.1751
H -3.3104 -0.7054 -0.4316
C -2.3352 -0.6200 -0.8888
H 3.1005 0.0424 1.8559
H 1.1974 -0.3193 -2.5872
C -2.1714 -0.8754 -2.2384
H -3.0140 -1.1631 -2.8487
C 2.6509 0.9565 2.2427